Reaction energies, computed (gas phase, 298.15 K, from a machine-learned potential, ±0.5 kcal/mol):

reaction: heat of reaction (kcal/mol); ΔG (kcal/mol); log10 K
OCc1ncn[nH]1 + O[N+](=O)[O-] = O=[N+]([O-])c1n[nH]c(CO)n1 + O: -22.4; -21.1; 15.5
N=C(S)CC(N)=O + C = CC(=N)S + CC(N)=O: 2.9; -0.7; 0.5
N#CCOCBr + C = CC#N + COCBr: -1.6; -3.0; 2.2
O=C(O)C1NC1CF = FCC1CN1 + O=C=O: -3.1; -13.7; 10.0
C1CSCC2NCC2C1 + ClCl = ClC12CSCCCC1CN2 + Cl: -35.8; -35.0; 25.6
C#CCN=CCS + C = C#C + CCN=CCS: 3.6; 3.5; -2.6
FC(Cl)C(F)(F)F + C = CC(F)(F)F + FCCl: -4.5; -6.0; 4.4
NC(=O)CCC(=O)O + C = CCCC(=O)O + NC=O: 9.6; 6.9; -5.1
CCC(=O)NCCl + C = CC + CC(=O)NCCl: 3.7; 3.3; -2.4
NCc1nnc(N)o1 + ClCl = Nc1nnc(C(N)Cl)o1 + Cl: -30.9; -30.1; 22.0
CC(Cl)C1CO1 = C=CC1CO1 + Cl: 16.9; 6.3; -4.6
C=NOC(=O)CC(=C)C + ClCl = C=NOC(=O)C(Cl)C(=C)C + Cl: -25.1; -25.0; 18.3